# Conformers, calculated (isolated molecules, atoms numbered as in the SMILES, hydrogens last, machine-learned potential, ±0.1 kcal/mol)

## CC(=O)[C@H]1C[C@H]2OC[C@@H]2[C@@H]2CCC[C@@H](OC(F)(F)F)[C@@H]2[C@H]1B(O)O

conformer	shape	relative energy (kcal/mol)
1	C1-C2-C4-C5 131°; C13-C14-O15-C16 -79°; C14-O15-C16-F17 -175°; C20-C21-B22-O23 159°; C21-B22-O23-H45 3°; hydrogen bond O23-H···O3 1.79 Å	0.00
2	C1-C2-C4-C5 78°; C13-C14-O15-C16 -132°; C14-O15-C16-F17 63°; C20-C21-B22-O23 -88°; C21-B22-O23-H45 172°; C9 on C10 equatorial; O15 on C14 axial; C21 on C20 axial	7.46
3	C1-C2-C4-C5 45°; C13-C14-O15-C16 -82°; C14-O15-C16-F17 -59°; C20-C21-B22-O23 -37°; C21-B22-O23-H45 -176°	8.12
4	C1-C2-C4-C5 -72°; C13-C14-O15-C16 -133°; C14-O15-C16-F17 63°; C20-C21-B22-O23 -133°; C21-B22-O23-H45 -173°; C9 on C10 equatorial; O15 on C14 axial; C21 on C20 axial	9.45

## CC(=O)[C@H]1C[C@H]2OC[C@@H]2[C@@H]2CCC[C@@H](OC(F)(F)F)[C@@H]2[C@@H]1B(O)O

conformer	shape	relative energy (kcal/mol)
1	C1-C2-C4-C5 -59°; C13-C14-O15-C16 -78°; C14-O15-C16-F17 69°; C20-C21-B22-O23 58°; C21-B22-O23-H45 -180°; hydrogen bond O24-H···O3 2.06 Å	0.00
2	C1-C2-C4-C5 168°; C13-C14-O15-C16 -129°; C14-O15-C16-F17 63°; C20-C21-B22-O23 96°; C21-B22-O23-H45 -2°; C9 on C10 equatorial; O15 on C14 axial; C21 on C20 axial	1.14
3	C1-C2-C4-C5 168°; C13-C14-O15-C16 -99°; C14-O15-C16-F17 -64°; C20-C21-B22-O23 -170°; C21-B22-O23-H45 -176°	2.79
4	C1-C2-C4-C5 -80°; C13-C14-O15-C16 -82°; C14-O15-C16-F17 63°; C20-C21-B22-O23 50°; C21-B22-O23-H45 179°	4.27
5	C1-C2-C4-C5 -61°; C13-C14-O15-C16 -76°; C14-O15-C16-F17 -50°; C20-C21-B22-O23 -117°; C21-B22-O23-H45 7°; hydrogen bond O23-H···O3 2.19 Å	4.48

## CC[C@H]1C[C@H]1CC(C)=O

conformer	shape	relative energy (kcal/mol)
1	C1-C2-C3-C4 -158°; C4-C5-C6-C7 164°; C5-C6-C7-C8 -172°	0.00
2	C1-C2-C3-C4 87°; C4-C5-C6-C7 152°; C5-C6-C7-C8 -175°	0.09
3	C1-C2-C3-C4 -165°; C4-C5-C6-C7 148°; C5-C6-C7-C8 49°	0.29
4	C1-C2-C3-C4 86°; C4-C5-C6-C7 -93°; C5-C6-C7-C8 175°	0.58

## CC[C@H]1C[C@@H]1CC(C)=O

conformer	shape	relative energy (kcal/mol)
1	C1-C2-C3-C4 -154°; C4-C5-C6-C7 -159°; C5-C6-C7-C8 172°	0.00
2	C1-C2-C3-C4 83°; C4-C5-C6-C7 -156°; C5-C6-C7-C8 175°	0.50
3	C1-C2-C3-C4 -154°; C4-C5-C6-C7 -147°; C5-C6-C7-C8 -65°	0.70
4	C1-C2-C3-C4 -153°; C4-C5-C6-C7 88°; C5-C6-C7-C8 -175°	0.79
5	C1-C2-C3-C4 84°; C4-C5-C6-C7 -146°; C5-C6-C7-C8 -55°	0.88

## COCC[P@H]C(C)C

conformer	shape	relative energy (kcal/mol)
1	C1-O2-C3-C4 -177°; O2-C3-C4-P5 64°; C3-C4-P5-C6 -84°; C4-P5-C6-C7 -39°	0.00
2	C1-O2-C3-C4 180°; O2-C3-C4-P5 57°; C3-C4-P5-C6 42°; C4-P5-C6-C7 -170°	0.37
3	C1-O2-C3-C4 179°; O2-C3-C4-P5 -62°; C3-C4-P5-C6 177°; C4-P5-C6-C7 75°	0.40
4	C1-O2-C3-C4 -180°; O2-C3-C4-P5 180°; C3-C4-P5-C6 170°; C4-P5-C6-C7 -162°	0.61
5	C1-O2-C3-C4 179°; O2-C3-C4-P5 -177°; C3-C4-P5-C6 -73°; C4-P5-C6-C7 -43°	0.82

## NC[C@H]1N[C@H]1Cl

conformer	shape	relative energy (kcal/mol)
1	H7-N1-C2-C3 72°; N1-C2-C3-N4 -155°	0.00
2	H7-N1-C2-C3 59°; N1-C2-C3-N4 -151°	0.51
3	H7-N1-C2-C3 -57°; N1-C2-C3-N4 74°	0.79
4	H7-N1-C2-C3 48°; N1-C2-C3-N4 -17°	1.40
5	H7-N1-C2-C3 165°; N1-C2-C3-N4 -164°	2.05